## Enthalpies of isomers of C11H13N3 (computed, isolated molecules, 298.15 K, ±0.6 kcal/mol)

isomer	ΔH relative to the lowest isomer listed (kcal/mol)
CN(C)c1ccc2ccc(N)cc2n1	0.0
NCc1cc(Cc2ccccc2)[nH]n1	16.4
C=CC[C@@](N)(C#N)c1ccc(N)cc1	21.0
CN(C)[N@@]1C[C@@H]1c1ccc(C#N)cc1	61.0